**Vibrations (computed, gas phase, harmonic)**

C#C[C@@H]1SCCC[C@H]2N[C@@]2(C(F)(F)F)[C@H]1C(F)F, C11H12F5NS:

Harmonic vibrations (cm^-1): 41, 59, 77, 95, 114, 129, 139, 168, 190, 204, 223, 251, 274, 318, 335, 339, 361, 373, 408, 439, 472, 478, 519, 526, 559, 579, 596, 628, 656, 657, 677, 711, 731, 768, 792, 866, 881, 913, 963, 993, 997, 1018, 1035, 1078, 1094, 1109, 1124, 1131, 1152, 1163, 1183, 1194, 1216, 1222, 1250, 1271, 1293, 1303, 1312, 1320, 1328, 1355, 1363, 1377, 1389, 1401, 1442, 1477, 1482, 1489, 1508, 2175, 3028, 3054, 3058, 3067, 3080, 3084, 3106, 3121, 3129, 3170, 3462, 3544
Zero-point energy: 6.054 eV
Entropy at 298.15 K (vibrations below 60 cm^-1 counted as 60): 541.7 J/(mol K)
Rotational constants (GHz): 0.438, 0.381, 0.340

C#C[C@@H]1SCNC[C@H]1OCC, C8H13NOS:

Harmonic vibrations (cm^-1): 54, 76, 102, 118, 140, 189, 231, 259, 290, 312, 358, 390, 460, 476, 504, 554, 646, 649, 665, 692, 738, 823, 832, 863, 884, 937, 994, 1010, 1029, 1077, 1117, 1141, 1157, 1170, 1191, 1214, 1256, 1274, 1308, 1314, 1342, 1367, 1370, 1394, 1407, 1440, 1471, 1485, 1493, 1509, 1512, 1528, 2166, 2980, 2990, 3034, 3051, 3060, 3062, 3081, 3116, 3129, 3131, 3137, 3462, 3523
Zero-point energy: 5.501 eV
Entropy at 298.15 K (vibrations below 60 cm^-1 counted as 60): 446.0 J/(mol K)
Rotational constants (GHz): 1.351, 0.707, 0.648